# Geometry, computed (isolated molecules, Å, at the energy minimum)

## O=C[C@@H](F)/C=C/c1ccncc1, C9H8FNO

20
O=C[C@@H](F)/C=C/c1ccncc1 C9H8FNO
O -3.4191 -1.5024 2.0987
H 0.4869 1.1099 1.6503
H 1.4461 0.2899 -2.4547
C 2.0330 2.2560 0.7246
H -0.6854 -0.7300 1.5612
H -1.5758 -3.0368 0.9733
C -1.8635 -2.1503 0.4045
C -0.8422 -1.0682 0.5448
C -0.1842 -0.5445 -0.4920
C 1.0565 1.2724 0.7464
C 2.5443 1.8348 -1.4480
H -3.9505 -1.4385 0.1443
C 1.5878 0.8298 -1.5283
C -3.2040 -1.6585 0.9259
N 2.7796 2.5483 -0.3462
H -0.3780 -0.9406 -1.4810
H 3.1494 2.0790 -2.3115
H 2.2261 2.8462 1.6109
C 0.8184 0.5228 -0.4076
F -2.0255 -2.5193 -0.9156

Rotational constants (GHz): 2.440, 0.397, 0.349

## CC(=O)O[C@@H](C)Cc1ccc(N)cc1, C11H15NO2

29
CC(=O)O[C@@H](C)Cc1ccc(N)cc1 C11H15NO2
H -4.2129 2.5528 2.0913
C -3.6596 2.9674 1.2515
C 3.0000 -0.1931 -0.4315
C 0.7805 -1.5463 -1.3783
H -3.5090 4.0316 1.3909
H 1.6254 1.3418 0.1427
C 2.0421 -2.1166 -1.5001
O -1.2582 2.8413 1.1955
H -4.2415 2.7848 0.3506
C -1.5967 -1.2170 1.2228
C -0.7597 0.3147 -0.6174
C 0.6028 -0.2979 -0.7877
C -1.2584 0.1980 0.8200
H -0.7223 1.3726 -0.8771
C 1.7360 0.3671 -0.3169
N 4.4348 -2.0367 -1.0930
H 3.8645 0.3410 -0.0581
O -2.4785 0.9630 0.9612
H -0.5165 0.6281 1.4921
H -1.4818 -0.1695 -1.2778
H -0.0805 -2.0848 -1.7539
H 5.1941 -1.3760 -1.0985
C 3.1690 -1.4445 -1.0281
H -1.9524 -1.2490 2.2505
H 4.5353 -2.7053 -1.8385
H 2.1539 -3.0897 -1.9610
H -0.7106 -1.8437 1.1394
C -2.3275 2.2870 1.1372
H -2.3722 -1.6210 0.5722

Rotational constants (GHz): 1.892, 0.295, 0.271

## C#CC/C=C/O[C@@H](C)C=C, C9H12O

22
C#CC/C=C/O[C@@H](C)C=C C9H12O
H 1.3931 2.1142 2.3952
H 1.0019 -0.9650 -3.0974
H -0.7255 1.5452 -1.3621
C 0.1592 -0.3643 -1.2289
H -0.7481 -2.7644 2.3533
H -1.5927 1.8571 -4.8190
H 1.2592 0.7112 3.4746
C 0.0172 -0.7383 -2.6818
H -1.4852 -0.4418 2.1047
H 0.9509 -2.2878 1.8073
H -0.5627 -1.6606 -2.7635
C 0.4518 0.3989 1.5096
C 0.7560 1.2865 2.7002
H 0.6049 -1.1175 -0.5973
C -1.1341 1.1215 -4.2065
O -0.1624 1.2515 0.5439
H 1.3830 0.0002 1.0947
H -0.1685 1.6910 3.1096
C -0.4612 -0.7283 1.8912
C -0.0685 -1.9925 2.0239
C -0.6136 0.2803 -3.5181
C -0.2546 0.8028 -0.7336

Rotational constants (GHz): 2.697, 0.626, 0.540

## C=CC[C@H]1C=C[C@H](O)C=C1, C9H12O

22
C=CC[C@H]1C=C[C@H](O)C=C1 C9H12O
H -1.7620 -0.7477 2.1336
H 1.6796 -0.7095 -0.0880
H 0.3816 0.5838 3.6495
H -1.7091 -1.2687 -2.8615
H 0.7026 2.8250 1.7382
C 1.0891 1.2634 0.3869
H -0.5762 -1.7782 0.2991
H 1.8976 1.8018 -0.0953
C 0.4280 1.8359 1.3937
C -0.3152 -0.7743 0.6111
H 1.2266 -1.9433 -2.3202
H -1.5874 1.7835 2.0778
C 0.4234 -0.0009 -1.6600
C -0.7888 -1.8379 -2.8560
C 0.3220 -1.3428 -2.3130
C -0.9792 -0.2049 1.6186
C -0.6870 1.1685 2.1370
C 0.7732 -0.0938 -0.1587
H 1.2052 0.5850 -2.1513
H -0.5147 0.5453 -1.7726
H -0.8063 -2.8183 -3.3095
O -0.4030 1.1281 3.5408

Rotational constants (GHz): 3.331, 0.717, 0.631